Isomers (computed, gas phase, 298.15 K)

C6H13NO2 (±0.4 kcal/mol)

{"isomer": "NC[C@H](CCO)[C@@H]1CO1", "relative_enthalpy_kcal_per_mol": 47.6}
{"isomer": "COCC[C@H](C=O)CN", "relative_enthalpy_kcal_per_mol": 35.6}
{"isomer": "NC[C@H](CC=O)CCO", "relative_enthalpy_kcal_per_mol": 25.5}
{"isomer": "CC(=O)OC[C@H](C)CN", "relative_enthalpy_kcal_per_mol": 6.0}
{"isomer": "CCC[C@H](CN)C(=O)O", "relative_enthalpy_kcal_per_mol": 0.0}

C6H10N4O (±0.2 kcal/mol)

{"isomer": "CC(C)c1cn(/C=N/O)nn1", "relative_enthalpy_kcal_per_mol": 0.2}
{"isomer": "CC(C)c1cn(/C=N\\O)nn1", "relative_enthalpy_kcal_per_mol": 0.0}

C18H26N2O4 (±0.3 kcal/mol)

{"isomer": "CCOc1cc(NC(C)=O)cc(C(N)=O)c1C[C@H]1CCC[C@H](O)C1", "relative_enthalpy_kcal_per_mol": 1.0}
{"isomer": "CCOc1cc(NC(C)=O)cc(C(N)=O)c1C[C@H]1CCC[C@@H](O)C1", "relative_enthalpy_kcal_per_mol": 0.0}

C15H26 (±0.2 kcal/mol)

{"isomer": "C1CCC[C@H]2[C@@H](CC1)C[C@H]1CCCC[C@H]12", "relative_enthalpy_kcal_per_mol": 4.7}
{"isomer": "C1CCC[C@H]2[C@H](CC1)C[C@H]1CCCC[C@H]12", "relative_enthalpy_kcal_per_mol": 3.2}
{"isomer": "C1CCC[C@H]2[C@H](CC1)C[C@H]1CCCC[C@@H]12", "relative_enthalpy_kcal_per_mol": 0.4}
{"isomer": "C1CCC[C@H]2[C@H](CC1)C[C@@H]1CCCC[C@@H]12", "relative_enthalpy_kcal_per_mol": 0.0}

C7H9BrO3 (±0.2 kcal/mol)

{"isomer": "CC(=O)C/C(O)=C\\C(=O)CBr", "relative_enthalpy_kcal_per_mol": 4.8}
{"isomer": "CC(=O)C/C(O)=C/C(=O)CBr", "relative_enthalpy_kcal_per_mol": 0.0}

C9H15O3P (±0.2 kcal/mol)

{"isomer": "CC(=O)O[C@H]1CC[C@@H](P(C)C)C1=O", "relative_enthalpy_kcal_per_mol": 0.2}
{"isomer": "CC(=O)O[C@H]1CC[C@H](P(C)C)C1=O", "relative_enthalpy_kcal_per_mol": 0.0}

C6H12OS (±0.4 kcal/mol)

{"isomer": "CSC1CCOCC1", "relative_enthalpy_kcal_per_mol": 7.7}
{"isomer": "CC[C@H]1CO[C@@H](S)C1", "relative_enthalpy_kcal_per_mol": 6.1}
{"isomer": "CS[C@H]1CCCCO1", "relative_enthalpy_kcal_per_mol": 5.6}
{"isomer": "C[C@H]1CCC[C@H](S)O1", "relative_enthalpy_kcal_per_mol": 0.0}

C13H12N2O2 (±0.7 kcal/mol)

{"isomer": "COc1cccnc1NC(=O)c1ccccc1", "relative_enthalpy_kcal_per_mol": 22.6}
{"isomer": "CC(=O)Oc1cnc(Cc2ccccc2)cn1", "relative_enthalpy_kcal_per_mol": 18.7}
{"isomer": "CC(=O)Oc1cnc(Cc2ccccc2)nc1", "relative_enthalpy_kcal_per_mol": 18.1}
{"isomer": "CC(=O)Nc1ccc2ccc(C(C)=O)nc2c1", "relative_enthalpy_kcal_per_mol": 0.0}